## Conformers, computed (isolated molecules, atoms numbered as in the SMILES, hydrogens last, ±0.1 kcal/mol)

### C=C[C@H]1CCC=C[C@H]1c1ccc(Cl)cc1

conformer,shape,relative energy (kcal/mol)
1,C1-C2-C3-C4 124°; C7-C8-C9-C10 -144°,0.00
2,C1-C2-C3-C4 -5°; C7-C8-C9-C10 -144°,0.79
3,C1-C2-C3-C4 113°; C7-C8-C9-C10 -149°,0.90
4,C1-C2-C3-C4 19°; C7-C8-C9-C10 -152°,2.41

### C=CC[C@H]1C=CCC[C@@H]1C

conformer,shape,relative energy (kcal/mol)
1,C1-C2-C3-C4 -123°; C2-C3-C4-C5 -66°,0.00
2,C1-C2-C3-C4 -120°; C2-C3-C4-C5 65°,0.17
3,C1-C2-C3-C4 114°; C2-C3-C4-C5 -65°,0.89
4,C1-C2-C3-C4 -117°; C2-C3-C4-C5 63°,0.96
5,C1-C2-C3-C4 8°; C2-C3-C4-C5 72°,1.13

### C=CC[C@H]1C=CCC[C@@H]1C(C)C

conformer,shape,relative energy (kcal/mol)
1,C1-C2-C3-C4 -123°; C2-C3-C4-C5 -67°; C8-C9-C10-C11 -60°,0.00
2,C1-C2-C3-C4 -117°; C2-C3-C4-C5 70°; C8-C9-C10-C11 -50°,0.39
3,C1-C2-C3-C4 113°; C2-C3-C4-C5 -67°; C8-C9-C10-C11 -61°,0.93
4,C1-C2-C3-C4 113°; C2-C3-C4-C5 56°; C8-C9-C10-C11 169°,0.95
5,C1-C2-C3-C4 113°; C2-C3-C4-C5 67°; C8-C9-C10-C11 -49°,1.04

### C=CC[C@H]1C=CCC[C@H]1C(F)F

conformer,shape,relative energy (kcal/mol)
1,C1-C2-C3-C4 -119°; C2-C3-C4-C5 60°; C8-C9-C10-F11 -66°,0.00
2,C1-C2-C3-C4 -129°; C2-C3-C4-C5 -65°; C8-C9-C10-F11 -63°,0.00
3,C1-C2-C3-C4 112°; C2-C3-C4-C5 54°; C8-C9-C10-F11 -65°,0.16
4,C1-C2-C3-C4 -109°; C2-C3-C4-C5 174°; C8-C9-C10-F11 -47°,0.89
5,C1-C2-C3-C4 -119°; C2-C3-C4-C5 58°; C8-C9-C10-F11 -70°,0.99

### C=CC[C@H]1C=CCC[C@H]1C1CC1

conformer,shape,relative energy (kcal/mol)
1,C1-C2-C3-C4 -120°; C2-C3-C4-C5 67°; C8-C9-C10-C11 -73°,0.00
2,C1-C2-C3-C4 112°; C2-C3-C4-C5 55°; C8-C9-C10-C11 -88°,0.32
3,C1-C2-C3-C4 -129°; C2-C3-C4-C5 -64°; C8-C9-C10-C11 -87°,0.53
4,C1-C2-C3-C4 114°; C2-C3-C4-C5 68°; C8-C9-C10-C11 -143°,0.74
5,C1-C2-C3-C4 136°; C2-C3-C4-C5 155°; C8-C9-C10-C11 -157°,1.26

### C=CC[C@H]1C=CCC[C@@H]1C1CC1

conformer,shape,relative energy (kcal/mol)
1,C1-C2-C3-C4 -130°; C2-C3-C4-C5 -62°; C8-C9-C10-C11 146°,0.00
2,C1-C2-C3-C4 -118°; C2-C3-C4-C5 65°; C8-C9-C10-C11 74°,0.34
3,C1-C2-C3-C4 114°; C2-C3-C4-C5 64°; C8-C9-C10-C11 144°,1.06
4,C1-C2-C3-C4 8°; C2-C3-C4-C5 70°; C8-C9-C10-C11 74°,1.34
5,C1-C2-C3-C4 -125°; C2-C3-C4-C5 -67°; C8-C9-C10-C11 -49°,1.92